**Cup cut from lithium fluoride, Li34F34, computed**

Root-mean-square spreads of the atoms along three axes (Å): as cut 3.7 × 2.8 × 2.0, relaxed 5.0 × 2.6 × 1.6

Energy released: 29.0 eV, ±2%

---

**Giraffe cut from zinc oxide, Zn20O20, heated, 1.5 ps at each temperature**

| temperature (K) | bonds left from before heating | pieces | outcome |
| --- | --- | --- | --- |
| 300 | 100% | 1 | bends but holds |
| 700 | 100% | 1 | bends but holds |
| 1100 | 94% | 1 | bends but holds |
| 1600 | 79% | 1 | rearranges |
| 2200 | 77% | 1 | rearranges |

Relaxed (Å):
Zn (-7.37, -0.06, -1.83); O (-7.63, -1.59, -2.85); O (-6.39, 1.01, -3.30); O (-6.16, 0.52, -0.51); O (-3.58, 2.12, -1.35); Zn (-6.17, -2.65, -2.34); Zn (-6.16, -0.69, -4.06); Zn (-4.88, -0.83, -0.09); Zn (-5.23, 1.52, -1.94); O (-5.00, -2.15, -3.93); O (-4.77, -2.40, -1.10); O (-3.33, -0.01, 0.65); Zn (-3.64, -1.81, -2.67); Zn (-2.24, 0.74, -0.82); O (-2.25, -0.71, -2.27); Zn (-0.43, -0.56, -2.35); O (1.41, -0.61, -2.44); O (-0.39, 0.90, -0.98); Zn (2.94, -0.94, -3.36); Zn (1.44, 0.81, -0.99); O (3.08, 1.34, -0.35); Zn (5.24, -0.66, -3.61); Zn (4.71, 0.40, -0.56); Zn (6.12, 3.66, -1.90); O (6.75, 0.29, -4.16); O (5.84, -0.54, -1.64); O (7.34, 2.61, -2.71); O (5.72, 1.97, 0.09); O (7.97, 1.75, 6.11); O (7.16, 3.29, -5.98); O (4.68, 4.45, -1.22); Zn (7.00, 0.81, -2.26); Zn (6.82, 2.20, 1.44); Zn (9.16, 2.08, 7.36); Zn (7.07, 2.06, -4.66); Zn (3.97, 3.00, -0.41); Zn (8.00, 2.11, 4.41); O (8.01, 2.45, 2.69); O (10.30, 2.45, 8.63); Zn (10.95, 1.36, 9.89)

---

**Heart cut from germanium, Ge28H36, heated, 1.5 ps at each temperature**

{"temperature (K)": "300", "bonds left from before heating": "100%", "pieces": "1", "outcome": "holds its shape"}
{"temperature (K)": "700", "bonds left from before heating": "100%", "pieces": "1", "outcome": "bends but holds"}
{"temperature (K)": "1100", "bonds left from before heating": "100%", "pieces": "1", "outcome": "holds its shape"}
{"temperature (K)": "1600", "bonds left from before heating": "100%", "pieces": "1", "outcome": "holds its shape"}
{"temperature (K)": "2200", "bonds left from before heating": "97%", "pieces": "1", "outcome": "holds its shape"}